Calculated conformers (gas phase, atoms numbered as in the SMILES, hydrogens last, ±0.4 kJ/mol):

**COc1nncnc1[C@@H](CO)CN1CNc2nc[nH]c21**

{"conformer": "1", "shape": "C1-O2-C3-N4 -5°; N7-C8-C9-C10 -61°; C8-C9-C10-O11 71°; C9-C10-O11-H28 -47°; C8-C9-C12-N13 72°; hydrogen bond O11-H···N7 2.09 Å", "delta_e_kj_per_mol": 0.00}
{"conformer": "2", "shape": "C1-O2-C3-N4 0°; N7-C8-C9-C10 -12°; C8-C9-C10-O11 61°; C9-C10-O11-H28 -63°; C8-C9-C12-N13 -33°; hydrogen bond O11-H···N7 2.01 Å; hydrogen bond N19-H···O11 2.00 Å", "delta_e_kj_per_mol": 11.09}
{"conformer": "3", "shape": "C1-O2-C3-N4 0°; N7-C8-C9-C10 116°; C8-C9-C10-O11 -53°; C9-C10-O11-H28 -65°; C8-C9-C12-N13 45°; hydrogen bond N19-H···N7 2.20 Å", "delta_e_kj_per_mol": 14.97}
{"conformer": "4", "shape": "C1-O2-C3-N4 1°; N7-C8-C9-C10 118°; C8-C9-C10-O11 81°; C9-C10-O11-H28 -46°; C8-C9-C12-N13 171°; hydrogen bond N19-H···O11 1.99 Å", "delta_e_kj_per_mol": 20.19}
{"conformer": "5", "shape": "C1-O2-C3-N4 3°; N7-C8-C9-C10 113°; C8-C9-C10-O11 -174°; C9-C10-O11-H28 179°; C8-C9-C12-N13 43°; hydrogen bond N19-H···N7 2.27 Å", "delta_e_kj_per_mol": 22.85}

**COc1nncnc1P(C)C**

{"conformer": "1", "shape": "C1-O2-C3-N4 2°; N7-C8-P9-C10 16°", "delta_e_kj_per_mol": 0.00}
{"conformer": "2", "shape": "C1-O2-C3-N4 0°; N7-C8-P9-C10 -50°", "delta_e_kj_per_mol": 12.86}
{"conformer": "3", "shape": "C1-O2-C3-N4 0°; N7-C8-P9-C10 129°", "delta_e_kj_per_mol": 16.43}
{"conformer": "4", "shape": "C1-O2-C3-N4 0°; N7-C8-P9-C10 95°", "delta_e_kj_per_mol": 19.33}

**COc1nnco1**

{"conformer": "1", "shape": "C1-O2-C3-N4 0°", "delta_e_kj_per_mol": 0.00}
{"conformer": "2", "shape": "C1-O2-C3-N4 -180°", "delta_e_kj_per_mol": 17.04}